**Bonds broken and formed, computed (isolated molecules, 298.15 K, bond dissociation enthalpies in kcal/mol, from a machine-learned potential, ±0.6 kcal/mol)**

O=C(O)C(=O)C1CC1 + CCl (chloromethane) -> C (methane) + O=C(O)C(=O)C1(Cl)CC1: ΔH 0.3 kcal/mol
  broken: H-C in O=C(O)C(=O)C1CC1 104.5, C-Cl in CCl (chloromethane) 83.6
  formed: H-C in C (methane) 104.7, C-Cl in O=C(O)C(=O)C1(Cl)CC1 83.1

CC(=O)NCC=CC(=O)CC=O + N (ammonia) -> CC(=O)NN + CC=CC(=O)CC=O: ΔH 22.9 kcal/mol
  broken: N-C in CC(=O)NCC=CC(=O)CC=O 77.7, N-H in N (ammonia) 107.2
  formed: N-N in CC(=O)NN 76.7, C-H in CC=CC(=O)CC=O 85.3

Cc1ccc(C=C=CCCF)cc1 + F (hydrogen fluoride) -> FCCC=C=Cc1ccc(F)cc1 + C (methane): ΔH 8.5 kcal/mol
  broken: C-C in Cc1ccc(C=C=CCCF)cc1 103.5, F-H in F (hydrogen fluoride) 136.3
  formed: C-F in FCCC=C=Cc1ccc(F)cc1 126.6, C-H in C (methane) 104.7

COCNS(=O)(=O)c1cccc(C(F)(F)F)c1 + CCl (chloromethane) -> C (methane) + COCNS(=O)(=O)c1cc(Cl)cc(C(F)(F)F)c1: ΔH -3.4 kcal/mol
  broken: H-C in COCNS(=O)(=O)c1cccc(C(F)(F)F)c1 113.8, C-Cl in CCl (chloromethane) 83.6
  formed: H-C in C (methane) 104.7, C-Cl in COCNS(=O)(=O)c1cc(Cl)cc(C(F)(F)F)c1 96.1